A distorted molecule: calculated positions (Å) and forces (eV/Å, ±0.009); atoms in the order of the SMILES, hydrogens last

## O=[N+]([O-])c1ccc(COCOC(F)(F)F)cc1

Energy above the relaxed shape: 7.442 eV

atom  x (Å)   y (Å)   z (Å)   Fx (eV/Å)  Fy (eV/Å)  Fz (eV/Å)
O1    0.640   5.180   0.242   -1.753     -3.109     -2.683
N2    0.184   4.362   -0.735  2.192      2.218      5.646
O3    0.151   4.702   -1.838  -0.410     1.508      -4.635
C4    -0.168  3.015   -0.432  1.370      2.196      2.726
C5    0.078   2.611   0.842   0.873      3.744      -0.296
C6    -0.135  1.383   1.081   -3.614     -10.355    3.984
C7    -0.758  0.440   0.077   1.956      -0.034     8.408
C8    -1.163  -1.024  0.587   -6.549     7.807      -4.728
O9    -0.308  -1.732  1.061   10.506     -5.975     8.232
C10   1.057   -1.989  0.478   -3.247     4.286      -0.952
O11   0.737   -2.801  -0.524  0.545      -3.843     -2.404
C12   0.802   -4.134  -0.224  -1.955     -0.680     -3.611
F13   0.626   -4.817  -1.467  0.114      1.369      2.828
F14   -0.277  -4.480  0.568   2.786      -0.054     -0.787
F15   2.019   -4.472  0.175   -1.190     -0.277     1.011
C16   -0.933  1.040   -1.065  -6.357     -19.815    -1.038
C17   -0.619  2.128   -1.301  4.267      18.052     -8.844
H18   0.436   3.208   1.606   0.551      1.563      1.011
H19   -0.201  0.919   2.256   0.808      1.433      -3.346
H20   -2.150  -0.989  1.134   1.263      0.349      0.440
H21   -1.468  -1.497  -0.248  -1.878     -1.117     -4.090
H22   1.315   -1.040  -0.129  0.313      -1.055     1.868
H23   1.781   -2.422  1.153   -0.318     0.515      0.664
H24   -1.303  0.262   -1.808  0.202      1.525      0.097
H25   -0.595  2.520   -2.337  -0.472     -0.249     0.502

Bond to hydrogen, length, relaxed length, force on H away from its neighbour:
C5–H18 1.034 1.078 1.841
C6–H19 1.265 1.081 -3.676
C8–H20 1.129 1.087 -0.880
C8–H21 1.007 1.091 4.485
C10–H22 1.156 1.088 -1.778
C10–H23 1.080 1.086 -0.005
C16–H24 1.138 1.082 -1.172
C17–H25 1.108 1.079 -0.568